Reaction enthalpies from bond strengths (computed, gas phase, 298.15 K, bond dissociation enthalpies in kcal/mol, ±0.5 kcal/mol):

CC(=O)NC(CCS)C[N+](=O)[O-] + [H][H] -> O=[N+]([O-])CCCCS + CC(N)=O; broken C-N in CC(=O)NC(CCS)C[N+](=O)[O-] 95.9, H-H in [H][H] 104.1; formed C-H in O=[N+]([O-])CCCCS 99.6, N-H in CC(N)=O 111.6; ΔH 200.0 - 211.2 = -11.2 kcal/mol

CC(=O)NCC(CN)CCBr + Cl -> CC(=O)NCC(Cl)(CN)CCBr + [H][H]; broken C-H in CC(=O)NCC(CN)CCBr 98.3, Cl-H in Cl 103.0; formed C-Cl in CC(=O)NCC(Cl)(CN)CCBr 84.0, H-H in [H][H] 104.1; ΔH 201.3 - 188.1 = 13.2 kcal/mol

CC(=O)OC(CCN(C)C)Cc1ccccc1 + Br -> BrCc1ccccc1 + CC(=O)OCCCN(C)C; broken C-C in CC(=O)OC(CCN(C)C)Cc1ccccc1 78.7, Br-H in Br 87.2; formed C-Br in BrCc1ccccc1 58.5, C-H in CC(=O)OCCCN(C)C 98.9; ΔH 165.9 - 157.4 = 8.5 kcal/mol